Computed tautomers (gas phase, 298.15 K, ±0.3 kcal/mol)

| tautomer A | tautomer B | ΔH (A to B) (kcal/mol) | ΔG (A to B) (kcal/mol) | B at equilibrium (%) |
| --- | --- | --- | --- | --- |
| CN=C(N)CF | CNC(=N)CF | 0.2 | -0.3 | 61 |
| CN=C(N)CO | CNC(=N)CO | 0.6 | 0.1 | 44 |
| CN=C(O)CCO | CNC(=O)CCO | -14.4 | -14.9 | >99 |
| CN=C(O)CCO | CNC(O)=CCO | 8.3 | 8.9 | <1 |